## Calculated heats of reaction (isolated molecules, 298.15 K, ±3 kJ/mol)

reaction: ΔH (kJ/mol)
- C#CC1CCCC(C(N)=O)N1 + chlorine, ClCl → C#CC1CCC(Cl)C(C(N)=O)N1 + hydrogen chloride, Cl: -129.3
- COc1nc(CN)cs1 + methane, C → methylamine, CN + COc1nc(C)cs1: 18.2
- COCPC + chlorine, ClCl → COC(Cl)PC + hydrogen chloride, Cl: -135.7
- COc1ccc(C=N)cc1 + nitric acid, O[N+](=O)[O-] → COc1ccc(C=N)c([N+](=O)[O-])c1 + water, O: -110.0